Reaction enthalpies from bond strengths (computed, isolated molecules, 298.15 K, bond dissociation enthalpies in kcal/mol, ±0.5 kcal/mol)

CC1CC1S(C)(=O)=O + Cl -> CC1C(Cl)C1S(C)(=O)=O + [H][H]: ΔH 18.1 kcal/mol
  broken: C-H in CC1CC1S(C)(=O)=O 109.5, Cl-H in Cl 103.0
  formed: C-Cl in CC1C(Cl)C1S(C)(=O)=O 90.3, H-H in [H][H] 104.1

C#Cc1ncccc1OC(C)=O + BrBr -> CC(=O)OBr + C#Cc1ncccc1Br: ΔH 22.3 kcal/mol
  broken: O-C in C#Cc1ncccc1OC(C)=O 100.2, Br-Br in BrBr 46.0
  formed: O-Br in CC(=O)OBr 42.5, C-Br in C#Cc1ncccc1Br 81.4